Bond dissociation enthalpies of C=C(C)CN=CS(C)=O (computed, gas phase, 298.15 K, some bonds left out, from a machine-learned potential, ±2 kJ/mol):

bond	radicals formed	bond dissociation enthalpy (kJ/mol)
C-S	[CH]=NCC(=C)C + C[S]=O	209
C-S	C=C(C)CN=C[S]=O + [CH3] (methyl radical)	214
C-H	C=C(C)[CH]N=CS(C)=O + [H] (hydrogen atom)	326
C-C	C=[C]C + [CH2]N=CS(C)=O	359
C-H	[CH2]C(=C)CN=CS(C)=O + [H] (hydrogen atom)	373
C-H	C=C(C)CN=[C]S(C)=O + [H] (hydrogen atom)	397
C-C	C=[C]CN=CS(C)=O + [CH3] (methyl radical)	423
C-H	[CH2]S(=O)C=NCC(=C)C + [H] (hydrogen atom)	425
C-H	[CH]=C(C)CN=CS(C)=O + [H] (hydrogen atom)	470